## Bond lengths and angles, calculated (isolated molecules, atoms numbered as in the SMILES, hydrogens last)

### CN[C@@H]1NC[C@@H](C#N)S1

bond: length (Å)
- C1-N2: 1.458
- N2-C3: 1.421
- C3-N4: 1.450
- N4-C5: 1.444
- C5-C6: 1.557
- C6-C7: 1.458
- C7#N8: 1.157
- C6-S9: 1.821
- S9-C3: 1.860

angle: value (degrees)
- C1-N2-C3: 114.1
- N2-C3-N4: 116.7
- N2-C3-S9: 108.4
- N4-C3-S9: 106.8
- C3-N4-C5: 107.2
- N4-C5-C6: 108.8
- C5-C6-C7: 111.4
- C5-C6-S9: 105.1
- C7-C6-S9: 112.4
- C6-C7-N8: 177.7
- C6-S9-C3: 92.1

### CN[C@@H]1NC[C@H](C#N)S1

bond: length (Å)
- C1-N2: 1.456
- N2-C3: 1.418
- C3-N4: 1.438
- N4-C5: 1.444
- C5-C6: 1.544
- C6-C7: 1.463
- C7#N8: 1.157
- C6-S9: 1.810
- S9-C3: 1.925

angle: value (degrees)
- C1-N2-C3: 113.4
- N2-C3-N4: 111.2
- N2-C3-S9: 114.2
- N4-C3-S9: 106.7
- C3-N4-C5: 111.5
- N4-C5-C6: 108.2
- C5-C6-C7: 110.3
- C5-C6-S9: 103.5
- C7-C6-S9: 111.7
- C6-C7-N8: 176.6
- C6-S9-C3: 91.3

### CN[C@@H]1NC[C@@H](C(=O)OC)[C@@H]2CCNC[C@H]12

bond: length (Å)
- C1-N2: 1.458
- N2-C3: 1.448
- C3-N4: 1.454
- N4-C5: 1.452
- C5-C6: 1.543
- C6-C7: 1.505
- C7=O8: 1.206
- C7-O9: 1.345
- O9-C10: 1.431
- C6-C11: 1.529
- C11-C12: 1.542
- C12-C13: 1.527
- C13-N14: 1.457
- N14-C15: 1.463
- C15-C16: 1.540
- C16-C3: 1.533
- C16-C11: 1.534

angle: value (degrees)
- C1-N2-C3: 113.2
- N2-C3-N4: 108.0
- N2-C3-C16: 110.6
- N4-C3-C16: 113.4
- C3-N4-C5: 112.2
- N4-C5-C6: 113.6
- C5-C6-C7: 107.5
- C5-C6-C11: 109.8
- C7-C6-C11: 111.3
- C6-C7-O8: 125.5
- C6-C7-O9: 111.4
- O8-C7-O9: 123.0
- C7-O9-C10: 114.4
- C6-C11-C12: 113.4

### CN[C@@H]1NC[C@@H](C(=O)OC)[C@H]2CCNC[C@@H]12

bond: length (Å)
- C1-N2: 1.455
- N2-C3: 1.446
- C3-N4: 1.468
- N4-C5: 1.459
- C5-C6: 1.519
- C6-C7: 1.506
- C7=O8: 1.206
- C7-O9: 1.345
- O9-C10: 1.431
- C6-C11: 1.538
- C11-C12: 1.531
- C12-C13: 1.520
- C13-N14: 1.455
- N14-C15: 1.458
- C15-C16: 1.525
- C16-C3: 1.529
- C16-C11: 1.537

angle: value (degrees)
- C1-N2-C3: 114.2
- N2-C3-N4: 111.1
- N2-C3-C16: 109.6
- N4-C3-C16: 108.5
- C3-N4-C5: 113.0
- N4-C5-C6: 108.3
- C5-C6-C7: 111.1
- C5-C6-C11: 111.1
- C7-C6-C11: 111.0
- C6-C7-O8: 125.8
- C6-C7-O9: 111.2
- O8-C7-O9: 123.0
- C7-O9-C10: 114.5
- C6-C11-C12: 112.6

### CN[C@@H]1NC[C@@H](C[C@H](C)O)[C@@]1(C)N(C)C

bond: length (Å)
- C1-N2: 1.458
- N2-C3: 1.449
- C3-N4: 1.473
- N4-C5: 1.468
- C5-C6: 1.534
- C6-C7: 1.538
- C7-C8: 1.528
- C8-C9: 1.516
- C8-O10: 1.418
- C6-C11: 1.552
- C11-C12: 1.533
- C11-N13: 1.477
- N13-C14: 1.459
- N13-C15: 1.462
- C11-C3: 1.550

angle: value (degrees)
- C1-N2-C3: 111.6
- N2-C3-N4: 112.5
- N2-C3-C11: 113.8
- N4-C3-C11: 104.5
- C3-N4-C5: 110.1
- N4-C5-C6: 106.8
- C5-C6-C7: 111.9
- C5-C6-C11: 102.3
- C7-C6-C11: 118.1
- C6-C7-C8: 118.9
- C7-C8-C9: 110.8
- C7-C8-O10: 111.8
- C9-C8-O10: 107.5
- C6-C11-C12: 108.8

### CN[C@@H]1NC[C@@H](N)[C@@H]1Cl

bond: length (Å)
- C1-N2: 1.457
- N2-C3: 1.427
- C3-N4: 1.473
- N4-C5: 1.468
- C5-C6: 1.554
- C6-N7: 1.462
- C6-C8: 1.527
- C8-Cl9: 1.797
- C8-C3: 1.529

angle: value (degrees)
- C1-N2-C3: 113.9
- N2-C3-N4: 116.3
- N2-C3-C8: 114.4
- N4-C3-C8: 104.3
- C3-N4-C5: 104.7
- N4-C5-C6: 108.3
- C5-C6-N7: 109.7
- C5-C6-C8: 103.2
- N7-C6-C8: 107.8
- C6-C8-Cl9: 109.6
- C6-C8-C3: 102.7
- Cl9-C8-C3: 110.1